**Electron affinities of radicals, computed (gas phase, 298.15 K, machine-learned potential, ±0.6 kcal/mol)**

| radical | anion | electron affinity (kcal/mol) |
| --- | --- | --- |
| [CH2]C(=O)Nc1cnc(C)nc1 | [CH2-]C(=O)Nc1cnc(C)nc1 | 50.7 |
| [CH2]C(=O)Nc1cnc(C(N)=O)nc1 | [CH2-]C(=O)Nc1cnc(C(N)=O)nc1 | 58.4 |
| [CH2]C(=O)Nc1cnc(C(F)(F)F)nc1 | [CH2-]C(=O)Nc1cnc(C(F)(F)F)nc1 | 59.9 |
| CC(=O)Nc1cnc(C([NH])=O)nc1 | CC(=O)Nc1cnc(C([NH-])=O)nc1 | 69.1 |
| CC(=O)[N]c1cnc(C)nc1 | CC(=O)[N-]c1cnc(C)nc1 | 70.7 |
| CC(=O)[N]c1cnc(C(N)=O)nc1 | CC(=O)[N-]c1cnc(C(N)=O)nc1 | 80.6 |
| CC(=O)[N]c1cnc(C(F)(F)F)nc1 | CC(=O)[N-]c1cnc(C(F)(F)F)nc1 | 83.3 |